Bonds broken and formed, computed (isolated molecules, 298.15 K, bond dissociation enthalpies in kJ/mol, ±2 kJ/mol)

Nc1ccc(C2=CC(Br)C2)cc1 + Cl -> Clc1ccc(C2=CC(Br)C2)cc1 + N; broken C-N in Nc1ccc(C2=CC(Br)C2)cc1 439.6, Cl-H in Cl 431.1; formed C-Cl in Clc1ccc(C2=CC(Br)C2)cc1 405.9, N-H in N 448.6; ΔH 870.7 - 854.5 = 16.2 kJ/mol